Computed conformers of C=C[C@@H]1COC(=O)[C@@H]1[C@H]1CO1 (isolated molecules, atoms numbered as in the SMILES, hydrogens last, from a machine-learned potential, ±0.4 kJ/mol)

conformer: shape | energy above the lowest (kJ/mol)
1: C1-C2-C3-C4 -131°; C6-C8-C9-C10 95° | 0.00
2: C1-C2-C3-C4 -10°; C6-C8-C9-C10 86° | 4.16
3: C1-C2-C3-C4 140°; C6-C8-C9-C10 74° | 8.04
4: C1-C2-C3-C4 -124°; C6-C8-C9-C10 -21° | 11.06
5: C1-C2-C3-C4 -4°; C6-C8-C9-C10 -16° | 13.63